**Conformers (computed, isolated molecules, atoms numbered as in the SMILES, hydrogens last, ±0.004 eV)**

O=C(O[C@@H]1CCC[C@H](C(=O)NC2CCC2)N1)c1nn[nH]n1:

conformer  shape                                                                                                                                                                     energy above the lowest (eV)
1          O1-C2-O3-C4 -2°; C2-O3-C4-C5 -168°; C7-C8-C9-O10 77°; C8-C9-N11-C12 175°; C9-N11-C12-C13 142°; O3 on C4 equatorial; C9 on C8 equatorial; hydrogen bond N16-H···O1 2.30 Å  0.000
2          O1-C2-O3-C4 -1°; C2-O3-C4-C5 -84°; C7-C8-C9-O10 33°; C8-C9-N11-C12 -174°; C9-N11-C12-C13 -151°; O3 on C4 equatorial; C9 on C8 equatorial                                  0.098
3          O1-C2-O3-C4 0°; C2-O3-C4-C5 -84°; C7-C8-C9-O10 -73°; C8-C9-N11-C12 -178°; C9-N11-C12-C13 -122°; O3 on C4 equatorial; C9 on C8 equatorial                                  0.189
4          O1-C2-O3-C4 2°; C2-O3-C4-C5 -81°; C7-C8-C9-O10 -167°; C8-C9-N11-C12 179°; C9-N11-C12-C13 -135°; O3 on C4 equatorial; C9 on C8 equatorial                                  0.192
5          O1-C2-O3-C4 -5°; C2-O3-C4-C5 61°; C7-C8-C9-O10 82°; C8-C9-N11-C12 174°; C9-N11-C12-C13 56°; O3 on C4 equatorial; C9 on C8 equatorial                                      0.232

O=C(O[C@@H]1CCC[C@@H](CCO)CC1)N1CCCS1:

conformer  shape                                                                                            energy above the lowest (eV)
1          O1-C2-O3-C4 2°; C2-O3-C4-C5 -155°; C7-C8-C9-C10 -179°; C8-C9-C10-O11 61°; C9-C10-O11-H31 -65°    0.000
2          O1-C2-O3-C4 2°; C2-O3-C4-C5 -154°; C7-C8-C9-C10 -74°; C8-C9-C10-O11 -64°; C9-C10-O11-H31 -179°   0.012
3          O1-C2-O3-C4 -3°; C2-O3-C4-C5 -83°; C7-C8-C9-C10 -71°; C8-C9-C10-O11 -66°; C9-C10-O11-H31 65°     0.029
4          O1-C2-O3-C4 0°; C2-O3-C4-C5 -158°; C7-C8-C9-C10 -67°; C8-C9-C10-O11 -63°; C9-C10-O11-H31 66°     0.032
5          O1-C2-O3-C4 -1°; C2-O3-C4-C5 -157°; C7-C8-C9-C10 -175°; C8-C9-C10-O11 171°; C9-C10-O11-H31 175°  0.037

O=C(O[C@@H]1CCC[C@H](CO)C1)c1ccccn1:

conformer  shape                                                                                                                                    energy above the lowest (eV)
1          O1-C2-O3-C4 2°; C2-O3-C4-C5 -156°; C7-C8-C9-O10 178°; C8-C9-O10-H28 -63°; O1-C2-C12-C13 0°; O3 on C4 equatorial; C9 on C8 equatorial     0.000
2          O1-C2-O3-C4 1°; C2-O3-C4-C5 -158°; C7-C8-C9-O10 -62°; C8-C9-O10-H28 -178°; O1-C2-C12-C13 1°; O3 on C4 equatorial; C9 on C8 equatorial    0.002
3          O1-C2-O3-C4 4°; C2-O3-C4-C5 -158°; C7-C8-C9-O10 67°; C8-C9-O10-H28 -171°; O1-C2-C12-C13 8°; O3 on C4 axial; C9 on C8 axial               0.022
4          O1-C2-O3-C4 2°; C2-O3-C4-C5 -158°; C7-C8-C9-O10 -62°; C8-C9-O10-H28 -177°; O1-C2-C12-C13 177°; O3 on C4 equatorial; C9 on C8 equatorial  0.051
5          O1-C2-O3-C4 -1°; C2-O3-C4-C5 -82°; C7-C8-C9-O10 -63°; C8-C9-O10-H28 179°; O1-C2-C12-C13 179°; O3 on C4 equatorial; C9 on C8 equatorial   0.055

O=C(O[C@@H]1CCC[C@@H](O)SC1)C1CCCCC1:

conformer  shape                                                                                           energy above the lowest (eV)
1          O1-C2-O3-C4 1°; C2-O3-C4-C5 -157°; C7-C8-O9-H26 176°; O1-C2-C12-C13 41°; C2 on C12 equatorial   0.000
2          O1-C2-O3-C4 -3°; C2-O3-C4-C5 -160°; C7-C8-O9-H26 167°; O1-C2-C12-C13 99°; C2 on C12 equatorial  0.000
3          O1-C2-O3-C4 2°; C2-O3-C4-C5 -159°; C7-C8-O9-H26 165°; O1-C2-C12-C13 -88°; C2 on C12 equatorial  0.025
4          O1-C2-O3-C4 2°; C2-O3-C4-C5 -157°; C7-C8-O9-H26 83°; O1-C2-C12-C13 41°; C2 on C12 equatorial    0.039
5          O1-C2-O3-C4 -3°; C2-O3-C4-C5 -82°; C7-C8-O9-H26 80°; O1-C2-C12-C13 -127°; C2 on C12 equatorial  0.070

O=C(O[C@@H]1CCC[C@H](O)SC1)C1CCCCC1:

conformer  shape                                                                                            energy above the lowest (eV)
1          O1-C2-O3-C4 -2°; C2-O3-C4-C5 -156°; C7-C8-O9-H26 -173°; O1-C2-C12-C13 4°; C2 on C12 axial        0.000
2          O1-C2-O3-C4 0°; C2-O3-C4-C5 -84°; C7-C8-O9-H26 -174°; O1-C2-C12-C13 -139°; C2 on C12 axial       0.011
3          O1-C2-O3-C4 -2°; C2-O3-C4-C5 -83°; C7-C8-O9-H26 177°; O1-C2-C12-C13 -139°; C2 on C12 equatorial  0.048
4          O1-C2-O3-C4 4°; C2-O3-C4-C5 62°; C7-C8-O9-H26 179°; O1-C2-C12-C13 25°; C2 on C12 equatorial      0.130
5          O1-C2-O3-C4 -2°; C2-O3-C4-C5 -156°; C7-C8-O9-H26 51°; O1-C2-C12-C13 5°; C2 on C12 axial          0.149

O=C(OC1CCCC1)[C@@H]1CC[C@@H]2CCCCC[C@H]21:

conformer  shape                                                  energy above the lowest (eV)
1          O1-C2-O3-C4 5°; C2-O3-C4-C5 80°; O1-C2-C9-C10 20°      0.000
2          O1-C2-O3-C4 3°; C2-O3-C4-C5 -168°; O1-C2-C9-C10 8°     0.035
3          O1-C2-O3-C4 -1°; C2-O3-C4-C5 83°; O1-C2-C9-C10 96°     0.037
4          O1-C2-O3-C4 -1°; C2-O3-C4-C5 -79°; O1-C2-C9-C10 103°   0.070
5          O1-C2-O3-C4 -2°; C2-O3-C4-C5 -80°; O1-C2-C9-C10 -146°  0.081